Conformers of N#C/C=C/[C@@H](O)c1ccc(C(F)(F)F)cc1 (computed, isolated molecules, atoms numbered as in the SMILES, hydrogens last, from a machine-learned potential, ±0.1 kcal/mol)

conformer,shape,relative energy (kcal/mol)
1,C3-C4-C5-O6 -2°; C4-C5-O6-H20 175°; C4-C5-C7-C8 110°; C9-C10-C11-F12 -152°,0.00
2,C3-C4-C5-O6 122°; C4-C5-O6-H20 -58°; C4-C5-C7-C8 70°; C9-C10-C11-F12 95°,1.03
3,C3-C4-C5-O6 -135°; C4-C5-O6-H20 -176°; C4-C5-C7-C8 99°; C9-C10-C11-F12 -28°,1.04
4,C3-C4-C5-O6 -8°; C4-C5-O6-H20 -68°; C4-C5-C7-C8 -94°; C9-C10-C11-F12 22°,1.23
5,C3-C4-C5-O6 -122°; C4-C5-O6-H20 -57°; C4-C5-C7-C8 86°; C9-C10-C11-F12 -32°,2.29